Conformers (computed, gas phase, atoms numbered as in the SMILES, hydrogens last, from a machine-learned potential, ±0.1 kcal/mol)

N=C(C[N+](=O)[O-])OCCl

conformer: shape | energy above the lowest (kcal/mol)
1: N1-C2-C3-N4 -22°; C2-C3-N4-O5 65°; N1-C2-O7-C8 -2°; C2-O7-C8-Cl9 -178°; hydrogen bond N1-H···O5 2.21 Å | 0.00
2: N1-C2-C3-N4 117°; C2-C3-N4-O5 158°; N1-C2-O7-C8 -14°; C2-O7-C8-Cl9 79° | 0.12

14
N=C(C[N+](=O)[O-])OCCl conformer 1, 0.00 kcal/mol
N 0.1700 -1.2520 -0.6345
C -0.0500 -0.1325 -0.1008
C 0.7212 1.1661 -0.1916
N 2.1341 0.9288 -0.5855
O 2.3237 0.4762 -1.7067
O 2.9995 1.1912 0.2295
O -1.1233 0.0906 0.6847
C -1.9928 -1.0250 0.8016
Cl -3.3474 -0.5135 1.7969
H 0.9978 -1.2260 -1.2213
H 0.7308 1.6672 0.7688
H 0.2826 1.8023 -0.9562
H -2.3600 -1.3230 -0.1744
H -1.4861 -1.8504 1.2895

14
N=C(C[N+](=O)[O-])OCCl conformer 2, 0.12 kcal/mol
N 0.0942 -1.4211 -1.0239
C 0.0838 -0.2627 -0.5291
C -0.7329 0.8285 -1.1412
N -1.7866 1.3105 -0.1888
O -2.2193 2.4326 -0.3833
O -2.1589 0.5410 0.6803
O 0.7691 0.2287 0.5464
C 1.3687 -0.6978 1.3939
Cl 2.9062 -1.3292 0.7355
H 0.7431 -2.0522 -0.5617
H -1.2571 0.4523 -2.0130
H -0.1353 1.6977 -1.3961
H 0.7184 -1.5508 1.5693
H 1.6066 -0.1775 2.3115

N[C@@H]1SCS[C@@H]1C(F)(F)F

1: H11-N1-C2-S3 59°; S5-C6-C7-F8 -47° | 0.00
2: H11-N1-C2-S3 179°; S5-C6-C7-F8 -179° | 0.92
3: H11-N1-C2-S3 54°; S5-C6-C7-F8 62° | 1.24
4: H11-N1-C2-S3 64°; S5-C6-C7-F8 169° | 2.18
5: H11-N1-C2-S3 -51°; S5-C6-C7-F8 167° | 5.15

16
N[C@@H]1SCS[C@@H]1C(F)(F)F conformer 1, 0.00 kcal/mol
N -0.9430 -1.5755 -0.4388
C -0.7959 -0.4755 0.4678
S -1.9692 0.9348 0.2395
C -0.8350 2.0430 -0.6597
S 0.6322 1.1268 -1.1576
C 0.5926 0.1544 0.3694
C 1.7442 -0.8350 0.4217
F 1.9161 -1.5210 -0.7032
F 1.5668 -1.7064 1.4180
F 2.8905 -0.1850 0.6656
H -0.8328 -1.2589 -1.3945
H -1.8605 -1.9884 -0.3527
H -0.9632 -0.8286 1.4840
H -0.5597 2.8754 -0.0173
H -1.3203 2.4140 -1.5583
H 0.7372 0.8259 1.2161

16
N[C@@H]1SCS[C@@H]1C(F)(F)F conformer 2, 0.92 kcal/mol
N 0.7015 1.0397 -1.0495
C 0.9526 0.2411 0.1344
S 1.7821 -1.2889 -0.3480
C 0.3080 -1.8858 -1.1911
S -1.1313 -1.5408 -0.1390
C -0.3391 -0.2133 0.8233
C -1.3174 0.9060 1.1236
F -0.6980 1.8724 1.8242
F -2.3273 0.4577 1.8737
F -1.8467 1.4845 0.0478
H 0.2159 1.8992 -0.8289
H 1.5819 1.2757 -1.4863
H 1.5957 0.7149 0.8826
H 0.3927 -2.9618 -1.3176
H 0.1952 -1.3883 -2.1487
H -0.0659 -0.6122 1.7995

16
N[C@@H]1SCS[C@@H]1C(F)(F)F conformer 3, 1.24 kcal/mol
N -0.3432 -0.9758 -1.8948
C -0.6597 -0.7540 -0.5125
S -1.7614 0.7021 -0.2303
C -1.2488 1.0712 1.4671
S -0.0790 -0.1924 2.0399
C 0.5566 -0.6133 0.4107
C 1.6545 0.3477 -0.0264
F 2.6849 0.2833 0.8199
F 2.1294 0.0417 -1.2399
F 1.2516 1.6200 -0.0725
H 0.0406 -0.1507 -2.3349
H -1.1710 -1.2490 -2.4048
H -1.1964 -1.6296 -0.1550
H -2.1036 1.0323 2.1368
H -0.7909 2.0554 1.4990
H 1.0366 -1.5889 0.4977

16
N[C@@H]1SCS[C@@H]1C(F)(F)F conformer 4, 2.18 kcal/mol
N -1.0578 -1.1811 1.4510
C -0.1130 -0.1325 1.1607
S -1.0732 1.4143 0.9873
C -0.0506 2.2089 -0.2740
S 1.5283 1.3404 -0.3996
C 0.8426 -0.2826 -0.0492
C 0.2403 -0.9482 -1.2763
F -0.0461 -2.2368 -1.0278
F -0.8923 -0.3629 -1.6774
F 1.0864 -0.9384 -2.3050
H -1.6979 -1.3293 0.6833
H -0.5894 -2.0520 1.6596
H 0.5340 -0.0195 2.0290
H 0.1721 3.2294 0.0267
H -0.5651 2.2067 -1.2306
H 1.6818 -0.9164 0.2424

COCCCCCC(C)=O

1: C1-O2-C3-C4 -180°; O2-C3-C4-C5 57°; C3-C4-C5-C6 61°; C4-C5-C6-C7 177°; C5-C6-C7-C8 179° | 0.00
2: C1-O2-C3-C4 179°; O2-C3-C4-C5 52°; C3-C4-C5-C6 57°; C4-C5-C6-C7 -178°; C5-C6-C7-C8 61° | 0.08
3: C1-O2-C3-C4 179°; O2-C3-C4-C5 -62°; C3-C4-C5-C6 -177°; C4-C5-C6-C7 -178°; C5-C6-C7-C8 72° | 0.12
4: C1-O2-C3-C4 180°; O2-C3-C4-C5 -180°; C3-C4-C5-C6 180°; C4-C5-C6-C7 180°; C5-C6-C7-C8 180° | 0.31
5: C1-O2-C3-C4 -179°; O2-C3-C4-C5 -62°; C3-C4-C5-C6 175°; C4-C5-C6-C7 59°; C5-C6-C7-C8 54° | 0.43

CC(=O)c1ncc(CCO)nc1NO

1: C1-C2-C4-N5 -3°; C6-C7-C8-C9 110°; C7-C8-C9-O10 69°; C8-C9-O10-H23 -47°; N11-C12-N13-O14 -13°; hydrogen bond O10-H···N11 2.18 Å; hydrogen bond N13-H···O3 1.96 Å; hydrogen bond O14-H···N11 1.99 Å | 0.00
2: C1-C2-C4-N5 3°; C6-C7-C8-C9 107°; C7-C8-C9-O10 -65°; C8-C9-O10-H23 173°; N11-C12-N13-O14 15°; hydrogen bond N13-H···O3 1.98 Å; hydrogen bond O14-H···N11 1.95 Å | 0.49
3: C1-C2-C4-N5 -3°; C6-C7-C8-C9 104°; C7-C8-C9-O10 -179°; C8-C9-O10-H23 -70°; N11-C12-N13-O14 -13°; hydrogen bond N13-H···O3 1.98 Å; hydrogen bond O14-H···N11 1.95 Å | 1.18
4: C1-C2-C4-N5 2°; C6-C7-C8-C9 104°; C7-C8-C9-O10 176°; C8-C9-O10-H23 69°; N11-C12-N13-O14 13°; hydrogen bond N13-H···O3 1.98 Å; hydrogen bond O14-H···N11 1.96 Å | 1.41
5: C1-C2-C4-N5 10°; C6-C7-C8-C9 136°; C7-C8-C9-O10 72°; C8-C9-O10-H23 -53°; N11-C12-N13-O14 -140°; hydrogen bond O10-H···N11 2.09 Å; hydrogen bond O14-H···O3 1.78 Å | 1.91

C=C/C=C(\CO)C(=O)S(C)(=O)=O

1: C1-C2-C3-C4 179°; C3-C4-C5-O6 87°; C4-C5-O6-H19 75°; C3-C4-C7-O8 6°; C4-C7-S9-C10 169°; hydrogen bond O6-H···O12 2.05 Å | 0.00
2: C1-C2-C3-C4 179°; C3-C4-C5-O6 115°; C4-C5-O6-H19 68°; C3-C4-C7-O8 -176°; C4-C7-S9-C10 180°; hydrogen bond O6-H···O8 2.25 Å | 0.47
3: C1-C2-C3-C4 -35°; C3-C4-C5-O6 87°; C4-C5-O6-H19 74°; C3-C4-C7-O8 5°; C4-C7-S9-C10 168°; hydrogen bond O6-H···O12 2.05 Å | 1.78
4: C1-C2-C3-C4 179°; C3-C4-C5-O6 94°; C4-C5-O6-H19 85°; C3-C4-C7-O8 33°; C4-C7-S9-C10 -162°; hydrogen bond O6-H···O11 2.11 Å | 3.39

O=C(O)CNC(=O)NO

1: O1-C2-O3-H10 0°; O1-C2-C4-N5 2°; C2-C4-N5-C6 -170°; C4-N5-C6-O7 -5°; N5-C6-N8-O9 -25° | 0.00
2: O1-C2-O3-H10 0°; O1-C2-C4-N5 -5°; C2-C4-N5-C6 -80°; C4-N5-C6-O7 -14°; N5-C6-N8-O9 -25° | 0.46
3: O1-C2-O3-H10 178°; O1-C2-C4-N5 122°; C2-C4-N5-C6 78°; C4-N5-C6-O7 -6°; N5-C6-N8-O9 -23°; hydrogen bond O3-H···O7 1.78 Å | 0.67
4: O1-C2-O3-H10 -1°; O1-C2-C4-N5 4°; C2-C4-N5-C6 95°; C4-N5-C6-O7 14°; N5-C6-N8-O9 -19° | 0.84
5: O1-C2-O3-H10 -2°; O1-C2-C4-N5 174°; C2-C4-N5-C6 -74°; C4-N5-C6-O7 -10°; N5-C6-N8-O9 -24° | 1.75

15
O=C(O)CNC(=O)NO conformer 1, 0.00 kcal/mol
O 1.9760 -1.4329 0.3624
C 1.5891 -0.6914 1.2267
O 2.2045 -0.5425 2.4089
C 0.3733 0.1868 1.1326
N -0.2774 -0.0465 -0.1254
C -1.2770 0.7741 -0.5092
O -1.7429 1.6634 0.1763
N -1.8402 0.4899 -1.7652
O -0.9648 -0.2001 -2.6400
H 2.9725 -1.1275 2.3992
H 0.6826 1.2278 1.2428
H -0.2848 -0.0311 1.9740
H 0.1804 -0.6336 -0.8024
H -2.1290 1.3516 -2.2079
H -1.4625 -0.9878 -2.8729

15
O=C(O)CNC(=O)NO conformer 2, 0.46 kcal/mol
O 0.7209 -0.4217 -1.9535
C -0.1279 -1.1513 -1.5207
O -0.4541 -2.3314 -2.0775
C -0.9896 -0.8722 -0.3080
N -0.6074 0.3314 0.3727
C 0.4616 0.2586 1.2153
O 0.9609 -0.7705 1.6183
N 0.9152 1.4924 1.7052
O 0.6020 2.5950 0.8738
H 0.1209 -2.4436 -2.8447
H -0.9005 -1.7124 0.3760
H -2.0274 -0.8117 -0.6316
H -0.6967 1.2043 -0.1202
H 1.9167 1.4588 1.8378
H 0.1052 3.1744 1.4570

15
O=C(O)CNC(=O)NO conformer 3, 0.67 kcal/mol
O 1.0156 0.4325 -3.1419
C 0.9303 0.6485 -1.9644
O 2.0011 0.8693 -1.2003
C -0.4145 0.7143 -1.2453
N -0.5311 -0.2304 -0.1498
C 0.0542 0.0160 1.0320
O 0.8038 0.9648 1.2405
N -0.1587 -0.9217 2.0399
O -1.3234 -1.7005 1.8641
H 1.7220 1.0512 -0.2801
H -0.5561 1.7270 -0.8640
H -1.1855 0.4942 -1.9745
H -1.1831 -0.9912 -0.2046
H -0.1806 -0.4715 2.9451
H -0.9938 -2.6024 1.9033

15
O=C(O)CNC(=O)NO conformer 4, 0.84 kcal/mol
O -1.0649 -1.2030 1.5802
C -1.1598 -0.0071 1.6192
O -2.0329 0.6464 2.4062
C -0.3184 0.9693 0.8282
N 0.5777 0.3120 -0.0731
C 0.2098 0.1346 -1.3663
O -0.7185 0.6957 -1.9114
N 0.9695 -0.8008 -2.0832
O 2.2295 -1.0977 -1.5107
H -2.5344 -0.0272 2.8823
H -0.9800 1.6117 0.2509
H 0.2258 1.5978 1.5327
H 1.2930 -0.2932 0.2871
H 1.1025 -0.4860 -3.0343
H 2.2011 -2.0526 -1.4078